## Computed bond lengths and angles (isolated molecules, atoms numbered as in the SMILES, hydrogens last)

### C=C/C=C/CCC(C)=O

{"bond": "C1=C2", "length_angstrom": 1.338}
{"bond": "C2-C3", "length_angstrom": 1.453}
{"bond": "C3=C4", "length_angstrom": 1.340}
{"bond": "C4-C5", "length_angstrom": 1.496}
{"bond": "C5-C6", "length_angstrom": 1.526}
{"bond": "C6-C7", "length_angstrom": 1.514}
{"bond": "C7-C8", "length_angstrom": 1.507}
{"bond": "C7=O9", "length_angstrom": 1.211}
{"bond": "C1-H10", "length_angstrom": 1.082}
{"bond": "C1-H11", "length_angstrom": 1.080}
{"bond": "C2-H12", "length_angstrom": 1.084}
{"bond": "C3-H13", "length_angstrom": 1.086}
{"bond": "C4-H14", "length_angstrom": 1.085}
{"bond": "C5-H15", "length_angstrom": 1.091}
{"bond": "C5-H16", "length_angstrom": 1.091}
{"bond": "C6-H17", "length_angstrom": 1.093}
{"bond": "C6-H18", "length_angstrom": 1.095}
{"bond": "C8-H19", "length_angstrom": 1.090}
{"bond": "C8-H20", "length_angstrom": 1.091}
{"bond": "C8-H21", "length_angstrom": 1.085}

{"angle": "C1-C2-C3", "value_degrees": 123.9}
{"angle": "C2-C3-C4", "value_degrees": 123.4}
{"angle": "C3-C4-C5", "value_degrees": 124.2}
{"angle": "C4-C5-C6", "value_degrees": 112.4}
{"angle": "C5-C6-C7", "value_degrees": 113.9}
{"angle": "C6-C7-C8", "value_degrees": 116.1}
{"angle": "C6-C7-O9", "value_degrees": 122.0}
{"angle": "C8-C7-O9", "value_degrees": 121.9}

### C=C/C=C\CNC(C)=O

{"bond": "C1=C2", "length_angstrom": 1.339}
{"bond": "C2-C3", "length_angstrom": 1.455}
{"bond": "C3=C4", "length_angstrom": 1.342}
{"bond": "C4-C5", "length_angstrom": 1.496}
{"bond": "C5-N6", "length_angstrom": 1.451}
{"bond": "N6-C7", "length_angstrom": 1.361}
{"bond": "C7-C8", "length_angstrom": 1.509}
{"bond": "C7=O9", "length_angstrom": 1.218}
{"bond": "C1-H10", "length_angstrom": 1.082}
{"bond": "C1-H11", "length_angstrom": 1.080}
{"bond": "C2-H12", "length_angstrom": 1.082}
{"bond": "C3-H13", "length_angstrom": 1.085}
{"bond": "C4-H14", "length_angstrom": 1.084}
{"bond": "C5-H15", "length_angstrom": 1.089}
{"bond": "C5-H16", "length_angstrom": 1.089}
{"bond": "N6-H17", "length_angstrom": 1.003}
{"bond": "C8-H18", "length_angstrom": 1.088}
{"bond": "C8-H19", "length_angstrom": 1.087}
{"bond": "C8-H20", "length_angstrom": 1.088}

{"angle": "C1-C2-C3", "value_degrees": 122.6}
{"angle": "C2-C3-C4", "value_degrees": 126.7}
{"angle": "C3-C4-C5", "value_degrees": 126.4}
{"angle": "C4-C5-N6", "value_degrees": 110.8}
{"angle": "C5-N6-C7", "value_degrees": 122.4}
{"angle": "N6-C7-C8", "value_degrees": 115.4}
{"angle": "N6-C7-O9", "value_degrees": 122.7}
{"angle": "C8-C7-O9", "value_degrees": 121.8}

### C=C/C=C\CP(C)C

{"bond": "C1=C2", "length_angstrom": 1.339}
{"bond": "C2-C3", "length_angstrom": 1.453}
{"bond": "C3=C4", "length_angstrom": 1.344}
{"bond": "C4-C5", "length_angstrom": 1.493}
{"bond": "C5-P6", "length_angstrom": 1.856}
{"bond": "P6-C7", "length_angstrom": 1.837}
{"bond": "P6-C8", "length_angstrom": 1.835}
{"bond": "C1-H9", "length_angstrom": 1.082}
{"bond": "C1-H10", "length_angstrom": 1.080}
{"bond": "C2-H11", "length_angstrom": 1.083}
{"bond": "C3-H12", "length_angstrom": 1.084}
{"bond": "C4-H13", "length_angstrom": 1.084}
{"bond": "C5-H14", "length_angstrom": 1.091}
{"bond": "C5-H15", "length_angstrom": 1.093}
{"bond": "C7-H16", "length_angstrom": 1.092}
{"bond": "C7-H17", "length_angstrom": 1.090}
{"bond": "C7-H18", "length_angstrom": 1.089}
{"bond": "C8-H19", "length_angstrom": 1.089}
{"bond": "C8-H20", "length_angstrom": 1.092}
{"bond": "C8-H21", "length_angstrom": 1.090}

{"angle": "C1-C2-C3", "value_degrees": 123.0}
{"angle": "C2-C3-C4", "value_degrees": 126.3}
{"angle": "C3-C4-C5", "value_degrees": 126.7}
{"angle": "C4-C5-P6", "value_degrees": 110.8}
{"angle": "C5-P6-C7", "value_degrees": 98.4}
{"angle": "C5-P6-C8", "value_degrees": 98.8}
{"angle": "C7-P6-C8", "value_degrees": 99.2}